Computed electron affinities of radicals (isolated molecules, 298.15 K, ±3 kJ/mol):

| radical | anion | electron affinity (kJ/mol) |
| --- | --- | --- |
| CNC1CC(P(C)C)CC(C[NH])Cc2nnsc21 | CNC1CC(P(C)C)CC(C[NH-])Cc2nnsc21 | 115.4 |
| C[N]C1CC(P(C)C)CC(CN)Cc2nnsc21 | C[N-]C1CC(P(C)C)CC(CN)Cc2nnsc21 | 172.3 |
| [S]c1cccc(C2CC2)n1 | [S-]c1cccc(C2CC2)n1 | 249.9 |